## Isomers of C7H10FNO2 (computed, gas phase, 298.15 K, machine-learned potential, ±0.5 kcal/mol)

| isomer | ΔH relative to the lowest isomer listed (kcal/mol) |
| --- | --- |
| C=C[C@H](N/C=C\F)C(=O)OC | 21.5 |
| C=C[C@H](N/C=C\F)OC(C)=O | 11.9 |
| C=C[C@H](F)N/C=C\CC(=O)O | 0.0 |